**Conformers (calculated, gas phase, atoms numbered as in the SMILES, hydrogens last, machine-learned potential, ±0.4 kJ/mol)**

**N[C@@H](C(=O)O)C(=O)OCCl**

conformer: shape | relative energy (kJ/mol)
- 1: H11-N1-C2-C3 -87°; N1-C2-C3-O4 162°; C2-C3-O5-H14 5°; N1-C2-C6-O7 122°; C2-C6-O8-C9 176°; hydrogen bond O5-H···N1 1.95 Å | 0.0
- 2: H11-N1-C2-C3 -161°; N1-C2-C3-O4 42°; C2-C3-O5-H14 -179°; N1-C2-C6-O7 10°; C2-C6-O8-C9 -175° | 1.1

**N[C@@H](C(=O)OCC(=O)O)C1CC1**

- 1: H13-N1-C2-C3 80°; N1-C2-C3-O4 21°; C2-C3-O5-C6 -171°; C3-O5-C6-C7 75°; O5-C6-C7-O8 3° | 0.0
- 2: H13-N1-C2-C3 59°; N1-C2-C3-O4 26°; C2-C3-O5-C6 -172°; C3-O5-C6-C7 73°; O5-C6-C7-O8 5° | 2.1

**N[C@@H](C(=O)OCC(=O)O)c1ccccc1**

- 1: H16-N1-C2-C3 -78°; N1-C2-C3-O4 0°; C2-C3-O5-C6 178°; C3-O5-C6-C7 73°; O5-C6-C7-O8 4° | 0.0
- 2: H16-N1-C2-C3 -42°; N1-C2-C3-O4 28°; C2-C3-O5-C6 -174°; C3-O5-C6-C7 73°; O5-C6-C7-O8 3° | 0.3
- 3: H16-N1-C2-C3 162°; N1-C2-C3-O4 -14°; C2-C3-O5-C6 -178°; C3-O5-C6-C7 73°; O5-C6-C7-O8 2° | 4.1
- 4: H16-N1-C2-C3 -66°; N1-C2-C3-O4 24°; C2-C3-O5-C6 -177°; C3-O5-C6-C7 72°; O5-C6-C7-O8 -170° | 4.8
- 5: H16-N1-C2-C3 176°; N1-C2-C3-O4 139°; C2-C3-O5-C6 -173°; C3-O5-C6-C7 73°; O5-C6-C7-O8 5° | 7.9

**N[C@@H](C(=O)OCC(F)(F)F)C1CC1**

- 1: H14-N1-C2-C3 -44°; N1-C2-C3-O4 33°; C2-C3-O5-C6 -170°; C3-O5-C6-C7 100°; O5-C6-C7-F8 61° | 0.0
- 2: H14-N1-C2-C3 83°; N1-C2-C3-O4 16°; C2-C3-O5-C6 -176°; C3-O5-C6-C7 178°; O5-C6-C7-F8 180° | 0.1
- 3: H14-N1-C2-C3 -55°; N1-C2-C3-O4 28°; C2-C3-O5-C6 -172°; C3-O5-C6-C7 100°; O5-C6-C7-F8 -59° | 1.3
- 4: H14-N1-C2-C3 -62°; N1-C2-C3-O4 -134°; C2-C3-O5-C6 179°; C3-O5-C6-C7 179°; O5-C6-C7-F8 60° | 4.6
- 5: H14-N1-C2-C3 -177°; N1-C2-C3-O4 124°; C2-C3-O5-C6 178°; C3-O5-C6-C7 -175°; O5-C6-C7-F8 -60° | 6.6

**N[C@@H](C(=O)OCC1CC1)c1ccccc1**

- 1: H16-N1-C2-C3 -154°; N1-C2-C3-O4 29°; C2-C3-O5-C6 -170°; C3-O5-C6-C7 74°; O5-C6-C7-C8 72° | 0.0
- 2: H16-N1-C2-C3 -155°; N1-C2-C3-O4 29°; C2-C3-O5-C6 -174°; C3-O5-C6-C7 177°; O5-C6-C7-C8 -149° | 1.9
- 3: H16-N1-C2-C3 -155°; N1-C2-C3-O4 29°; C2-C3-O5-C6 -174°; C3-O5-C6-C7 -178°; O5-C6-C7-C8 83° | 2.1
- 4: H16-N1-C2-C3 35°; N1-C2-C3-O4 -7°; C2-C3-O5-C6 -177°; C3-O5-C6-C7 92°; O5-C6-C7-C8 -154° | 3.3